**Conformers (computed, gas phase, atoms numbered as in the SMILES, hydrogens last, machine-learned potential, ±0.4 kJ/mol)**

**C=C[C@H]1[C@@H](CO)SCN[C@@H]1S(=O)(=O)NC1CCSCC1**

conformer: shape | energy above the lowest (kJ/mol)
1: C1-C2-C3-C4 99°; C3-C4-C5-O6 -178°; C4-C5-O6-H28 -58°; N9-C10-S11-O12 -62°; C10-S11-N14-C15 -99° | 0.0
2: C1-C2-C3-C4 -113°; C3-C4-C5-O6 61°; C4-C5-O6-H28 173°; N9-C10-S11-O12 165°; C10-S11-N14-C15 -97°; hydrogen bond N9-H···O6 2.18 Å | 9.3
3: C1-C2-C3-C4 -97°; C3-C4-C5-O6 61°; C4-C5-O6-H28 178°; N9-C10-S11-O12 -57°; C10-S11-N14-C15 158°; C2 on C3 equatorial; C5 on C4 axial; S11 on C10 equatorial; N14 on C15 equatorial | 10.3
4: C1-C2-C3-C4 -109°; C3-C4-C5-O6 61°; C4-C5-O6-H28 171°; N9-C10-S11-O12 175°; C10-S11-N14-C15 -118°; hydrogen bond N9-H···O6 2.14 Å | 13.7
5: C1-C2-C3-C4 -119°; C3-C4-C5-O6 -177°; C4-C5-O6-H28 -58°; N9-C10-S11-O12 167°; C10-S11-N14-C15 -170°; hydrogen bond N14-H···N9 2.21 Å | 17.5

**C=C[C@@H]1[C@@H](CO)SCN[C@H]1S(=O)(=O)NC1CCSCC1**

1: C1-C2-C3-C4 14°; C3-C4-C5-O6 -170°; C4-C5-O6-H28 -58°; N9-C10-S11-O12 53°; C10-S11-N14-C15 98° | 0.0
2: C1-C2-C3-C4 -106°; C3-C4-C5-O6 58°; C4-C5-O6-H28 168°; N9-C10-S11-O12 -44°; C10-S11-N14-C15 -90° | 2.9
3: C1-C2-C3-C4 -118°; C3-C4-C5-O6 -166°; C4-C5-O6-H28 -61°; N9-C10-S11-O12 -50°; C10-S11-N14-C15 90°; C2 on C3 axial; C5 on C4 axial; S11 on C10 axial; N14 on C15 equatorial | 4.0
4: C1-C2-C3-C4 -115°; C3-C4-C5-O6 173°; C4-C5-O6-H28 68°; N9-C10-S11-O12 -163°; C10-S11-N14-C15 97° | 12.5
5: C1-C2-C3-C4 -111°; C3-C4-C5-O6 -81°; C4-C5-O6-H28 71°; N9-C10-S11-O12 60°; C10-S11-N14-C15 96° | 16.6

**C=C[C@H]1[C@H](Cl)[C@]2(C#N)C[C@H](F)O[C@H]12**

conformer: shape; energy above the lowest (kJ/mol)
1: C1-C2-C3-C4 127°; 0.0
2: C1-C2-C3-C4 -54°; 5.2

**C=C[C@H]1[C@H](Cl)[C@]2(C#N)C[C@H](F)O[C@@H]12**

1: C1-C2-C3-C4 124°; 0.0
2: C1-C2-C3-C4 -121°; 1.0

**C=C[C@H]1[C@H](Cl)[C@]2(C#N)C[C@@H](F)O[C@H]12**

1: C1-C2-C3-C4 126°; 0.0
2: C1-C2-C3-C4 -121°; 1.4
3: C1-C2-C3-C4 -55°; 5.5
4: C1-C2-C3-C4 128°; 13.1
5: C1-C2-C3-C4 -44°; 17.7

**C=C[C@H]1[C@H](Cl)[C@]2(C#N)C[C@@H](F)O[C@@H]12**

1: C1-C2-C3-C4 124°; 0.0
2: C1-C2-C3-C4 -119°; 1.2